Conformers, calculated (isolated molecules, atoms numbered as in the SMILES, hydrogens last, ±0.1 kcal/mol)

CC(=O)OCC(=O)/N=C/C=O

conformer: shape, relative energy (kcal/mol)
1: C1-C2-O4-C5 177°; C2-O4-C5-C6 -62°; O4-C5-C6-O7 -30°; C5-C6-N8-C9 -112°; N8-C9-C10-O11 -178°, 0.00
2: C1-C2-O4-C5 -178°; C2-O4-C5-C6 61°; O4-C5-C6-O7 33°; C5-C6-N8-C9 112°; N8-C9-C10-O11 178°, 0.01
3: C1-C2-O4-C5 178°; C2-O4-C5-C6 66°; O4-C5-C6-O7 -162°; C5-C6-N8-C9 -117°; N8-C9-C10-O11 -176°, 0.44
4: C1-C2-O4-C5 176°; C2-O4-C5-C6 64°; O4-C5-C6-O7 -160°; C5-C6-N8-C9 -117°; N8-C9-C10-O11 -178°, 0.49

CC(=O)OCC(=O)/N=C\C=O

1: C1-C2-O4-C5 176°; C2-O4-C5-C6 -67°; O4-C5-C6-O7 -18°; C5-C6-N8-C9 -115°; N8-C9-C10-O11 -175°, 0.00
2: C1-C2-O4-C5 179°; C2-O4-C5-C6 67°; O4-C5-C6-O7 -168°; C5-C6-N8-C9 -120°; N8-C9-C10-O11 -178°, 0.45